Computed reaction enthalpies from bond strengths (gas phase, 298.15 K, bond dissociation enthalpies in kJ/mol, from a machine-learned potential, ±3 kJ/mol)

CC(=O)OCNC(=O)CC(C)(C)C + ClCl (chlorine) -> CC(C)(C)CC(=O)Cl + CC(=O)OCNCl; broken C-N in CC(=O)OCNC(=O)CC(C)(C)C 410, Cl-Cl in ClCl (chlorine) 242; formed C-Cl in CC(C)(C)CC(=O)Cl 352, N-Cl in CC(=O)OCNCl 259; ΔH 652 - 611 = 41 kJ/mol